Computed geometry (isolated molecules, Å, at the energy minimum):

C=C(/C=C\Cl)c1ccc(C#N)cc1, C11H8ClN:

Rotational constants (GHz): 2.339, 0.278, 0.261

21
C11H8ClN
C 0.840 1.997 1.418
C -0.116 1.171 0.969
C -1.540 1.367 1.286
C -2.247 2.499 1.273
Cl -1.636 4.052 0.847
C 0.209 -0.008 0.133
C 1.407 -0.709 0.303
C 1.716 -1.795 -0.499
C 0.817 -2.206 -1.486
C 1.130 -3.334 -2.314
N 1.385 -4.246 -2.980
C -0.388 -1.525 -1.659
C -0.686 -0.439 -0.851
H 0.601 2.839 2.049
H 1.876 1.848 1.150
H -2.106 0.475 1.533
H -3.296 2.515 1.521
H 2.092 -0.411 1.084
H 2.640 -2.337 -0.360
H -1.079 -1.847 -2.425
H -1.616 0.094 -0.994

COC(=O)[C@@H]1C[C@H](NC(C)=O)CCC1=O, C10H15NO4:

Rotational constants (GHz): 1.362, 0.278, 0.249

30
C10H15NO4
C 4.360 1.569 1.984
O 3.411 1.332 0.937
C 2.255 0.806 1.349
O 1.966 0.621 2.503
C 1.370 0.461 0.178
C -0.104 0.393 0.581
C -0.972 -0.056 -0.585
N -2.360 -0.082 -0.168
C -3.371 -0.041 -1.076
C -4.766 -0.141 -0.511
O -3.160 0.067 -2.271
C -0.518 -1.414 -1.113
C 0.947 -1.364 -1.551
C 1.810 -0.878 -0.416
O 2.744 -1.503 0.028
H 5.234 1.981 1.495
H 4.601 0.635 2.482
H 3.955 2.270 2.709
H 1.507 1.214 -0.602
H -0.430 1.369 0.941
H -0.203 -0.308 1.413
H -0.904 0.669 -1.400
H -2.576 -0.224 0.802
H -4.792 -0.085 0.575
H -5.199 -1.087 -0.830
H -5.368 0.660 -0.931
H -1.154 -1.704 -1.948
H -0.640 -2.158 -0.321
H 1.049 -0.664 -2.385
H 1.310 -2.338 -1.871

CC/C=C/CN, C5H11N:

Rotational constants (GHz): 9.824, 1.378, 1.301

17
C5H11N
C -0.171 -0.747 -2.546
C -1.119 -0.240 -1.462
C -0.549 -0.424 -0.091
C -0.286 0.563 0.765
C 0.312 0.358 2.119
N 1.554 1.127 2.231
H -0.609 -0.638 -3.537
H 0.061 -1.801 -2.395
H 0.768 -0.194 -2.524
H -2.066 -0.780 -1.537
H -1.342 0.816 -1.622
H -0.322 -1.446 0.206
H -0.485 1.592 0.482
H 0.437 -0.716 2.296
H -0.370 0.735 2.883
H 1.951 1.026 3.156
H 2.236 0.770 1.575

CC/C=C\CN, C5H11N:

Rotational constants (GHz): 6.914, 1.680, 1.534

17
C5H11N
C 0.006 2.329 0.673
C 0.867 1.247 0.026
C 0.101 0.476 -1.005
C -0.170 -0.834 -1.010
C 0.211 -1.846 0.030
N -0.932 -2.497 0.679
H -0.385 3.016 -0.078
H -0.844 1.886 1.191
H 0.580 2.910 1.394
H 1.264 0.585 0.793
H 1.728 1.718 -0.455
H -0.286 1.069 -1.827
H -0.757 -1.225 -1.836
H 0.824 -1.396 0.808
H 0.815 -2.633 -0.426
H -1.469 -3.014 -0.006
H -1.555 -1.791 1.048